**Conformers, calculated (isolated molecules, atoms numbered as in the SMILES, hydrogens last, ±0.4 kJ/mol)**

CC(C)(C)c1cc(C(=O)Nc2cnco2)no1:

conformer,shape,ΔE (kJ/mol)
1,C1-C2-C5-C6 0°; C6-C7-C8-O9 0°; C7-C8-N10-C11 180°; C8-N10-C11-C12 0°,0.00
2,C1-C2-C5-C6 0°; C6-C7-C8-O9 0°; C7-C8-N10-C11 180°; C8-N10-C11-C12 -178°,19.48
3,C1-C2-C5-C6 0°; C6-C7-C8-O9 -179°; C7-C8-N10-C11 180°; C8-N10-C11-C12 0°,30.09

CC(C)(C)c1csc(CO)n1:

conformer,shape,ΔE (kJ/mol)
1,C1-C2-C5-C6 -1°; S7-C8-C9-O10 -179°; C8-C9-O10-H24 -1°; hydrogen bond O10-H···N11 2.06 Å,0.00
2,C1-C2-C5-C6 0°; S7-C8-C9-O10 -15°; C8-C9-O10-H24 168°,6.90
3,C1-C2-C5-C6 -179°; S7-C8-C9-O10 -169°; C8-C9-O10-H24 -13°; hydrogen bond O10-H···N11 2.08 Å,9.32
4,C1-C2-C5-C6 -119°; S7-C8-C9-O10 -86°; C8-C9-O10-H24 59°,10.15

CC(=O)OCC(=N)N:

conformer,shape,ΔE (kJ/mol)
1,C1-C2-O4-C5 177°; C2-O4-C5-C6 90°; O4-C5-C6-N7 125°; C5-C6-N8-H15 -169°; hydrogen bond N8-H···O3 2.15 Å,0.00
2,C1-C2-O4-C5 177°; C2-O4-C5-C6 89°; O4-C5-C6-N7 122°; C5-C6-N8-H15 -168°; hydrogen bond N8-H···O3 2.10 Å,0.73
3,C1-C2-O4-C5 -176°; C2-O4-C5-C6 -88°; O4-C5-C6-N7 -99°; C5-C6-N8-H15 -168°; hydrogen bond N8-H···O3 2.11 Å,0.99
4,C1-C2-O4-C5 179°; C2-O4-C5-C6 -177°; O4-C5-C6-N7 -149°; C5-C6-N8-H15 -32°,2.82
5,C1-C2-O4-C5 180°; C2-O4-C5-C6 178°; O4-C5-C6-N7 4°; C5-C6-N8-H15 169°,3.10

16
CC(=O)OCC(=N)N conformer 1, 0.00 kJ/mol
C 1.0181 -1.6319 1.9097
C 0.1357 -0.6163 1.2545
O -0.2908 0.3833 1.7792
O -0.1341 -0.9627 -0.0153
C -1.0280 -0.1050 -0.7401
C -0.3110 1.0105 -1.4666
N -0.4170 1.2368 -2.7200
N 0.4914 1.7908 -0.6807
H 1.2698 -1.2999 2.9099
H 1.9189 -1.7693 1.3163
H 0.4996 -2.5875 1.9516
H -1.7621 0.3099 -0.0503
H -1.5171 -0.7482 -1.4639
H -0.9840 0.5220 -3.1630
H 0.8320 2.6267 -1.1222
H 0.2784 1.8407 0.3009

16
CC(=O)OCC(=N)N conformer 2, 0.73 kJ/mol
C -1.1208 0.0196 2.4947
C -0.0772 -0.0706 1.4251
O 0.7940 -0.9064 1.3701
O -0.2364 0.9012 0.5159
C 0.7383 0.9724 -0.5391
C 0.3717 0.1219 -1.7290
N 0.2601 0.7124 -2.8567
N 0.1817 -1.2096 -1.4584
H -2.1029 -0.1174 2.0467
H -1.0999 1.0071 2.9492
H -0.9415 -0.7455 3.2407
H 1.7095 0.6753 -0.1451
H 0.7518 2.0062 -0.8600
H 0.0621 0.0451 -3.6010
H 0.1198 -1.8371 -2.2397
H 0.5897 -1.5745 -0.6134

16
CC(=O)OCC(=N)N conformer 3, 0.99 kJ/mol
C -2.3159 1.3638 -0.1747
C -1.1627 0.4903 -0.5593
O -1.2388 -0.5154 -1.2223
O -0.0098 0.9730 -0.0677
C 1.1927 0.2675 -0.4306
C 1.4876 -0.8620 0.5315
N 2.3248 -0.7921 1.4957
N 0.8106 -2.0193 0.2730
H -3.2372 0.9289 -0.5439
H -2.1748 2.3575 -0.5942
H -2.3511 1.4638 0.9077
H 1.9793 1.0119 -0.3693
H 1.0972 -0.1011 -1.4500
H 2.7660 0.1206 1.5129
H 0.8448 -2.7197 0.9918
H -0.0129 -1.9676 -0.3006

16
CC(=O)OCC(=N)N conformer 4, 2.82 kJ/mol
C 2.5187 -1.1456 0.3383
C 1.7069 0.0754 0.0312
O 2.1351 1.1830 -0.1515
O 0.3881 -0.2194 -0.0157
C -0.4632 0.9025 -0.2856
C -1.8994 0.4479 -0.2311
N -2.8382 0.9613 -0.9262
N -2.1680 -0.4965 0.7253
H 3.5724 -0.8974 0.2897
H 2.2689 -1.5050 1.3347
H 2.2821 -1.9361 -0.3700
H -0.2873 1.6732 0.4646
H -0.2321 1.3127 -1.2655
H -2.4707 1.6757 -1.5464
H -1.4248 -1.1350 0.9430
H -3.0885 -0.8966 0.6651

CC(C)(C)O[C@H](OC(=O)c1cc[nH]n1)c1c[nH]cc1O:

conformer,shape,ΔE (kJ/mol)
1,C1-C2-O5-C6 170°; C2-O5-C6-O7 -89°; O5-C6-O7-C8 154°; C6-O7-C8-O9 2°; O7-C8-C10-C11 -178°; hydrogen bond O20-H···O5 1.94 Å,0.00
2,C1-C2-O5-C6 -72°; C2-O5-C6-O7 -92°; O5-C6-O7-C8 153°; C6-O7-C8-O9 -1°; O7-C8-C10-C11 -4°; hydrogen bond O20-H···O5 1.94 Å,1.58
3,C1-C2-O5-C6 -70°; C2-O5-C6-O7 -86°; O5-C6-O7-C8 -58°; C6-O7-C8-O9 -1°; O7-C8-C10-C11 178°; hydrogen bond O20-H···O9 1.86 Å,7.99